# Bond lengths and angles (calculated, gas phase, atoms numbered as in the SMILES, hydrogens last)

## C=C[C@H]1CS[C@@]23[C@H](CC[C@@]2(C(=O)O)C(F)(F)F)C[C@H](C(F)F)[C@@H]13

| bond | length (Å) |
| --- | --- |
| C1=C2 | 1.333 |
| C2-C3 | 1.495 |
| C3-C4 | 1.572 |
| C4-S5 | 1.856 |
| S5-C6 | 1.842 |
| C6-C7 | 1.546 |
| C7-C8 | 1.513 |
| C8-C9 | 1.563 |
| C9-C10 | 1.575 |
| C10-C11 | 1.535 |
| C11=O12 | 1.203 |
| C11-O13 | 1.343 |
| C10-C14 | 1.539 |
| C14-F15 | 1.335 |
| C14-F16 | 1.326 |
| C14-F17 | 1.348 |
| C7-C18 | 1.527 |
| C18-C19 | 1.561 |
| C19-C20 | 1.503 |
| C20-F21 | 1.364 |
| C20-F22 | 1.361 |
| C19-C23 | 1.530 |
| C23-C3 | 1.519 |
| C10-C6 | 1.576 |
| C23-C6 | 1.545 |
| C1-H24 | 1.080 |
| C1-H25 | 1.083 |
| C2-H26 | 1.080 |
| C3-H27 | 1.093 |
| C4-H28 | 1.086 |
| C4-H29 | 1.087 |
| C7-H30 | 1.097 |
| C8-H31 | 1.089 |
| C8-H32 | 1.088 |
| C9-H33 | 1.085 |
| C9-H34 | 1.086 |
| O13-H35 | 0.967 |
| C18-H36 | 1.088 |
| C18-H37 | 1.090 |
| C19-H38 | 1.092 |
| C20-H39 | 1.090 |
| C23-H40 | 1.094 |

| angle | value (degrees) |
| --- | --- |
| C1-C2-C3 | 122.3 |
| C2-C3-C4 | 114.2 |
| C2-C3-C23 | 118.0 |
| C4-C3-C23 | 101.0 |
| C3-C4-S5 | 111.0 |
| C4-S5-C6 | 89.7 |
| S5-C6-C7 | 122.9 |
| S5-C6-C10 | 107.8 |
| S5-C6-C23 | 96.9 |
| C7-C6-C10 | 95.5 |
| C7-C6-C23 | 100.0 |
| C10-C6-C23 | 137.0 |
| C6-C7-C8 | 103.6 |
| C6-C7-C18 | 108.9 |

## C#C[C@H]1CC[C@H](C(C)=O)[C@@H](NC(C)=O)C1

| bond | length (Å) |
| --- | --- |
| C1#C2 | 1.206 |
| C2-C3 | 1.462 |
| C3-C4 | 1.532 |
| C4-C5 | 1.523 |
| C5-C6 | 1.528 |
| C6-C7 | 1.520 |
| C7-C8 | 1.504 |
| C7=O9 | 1.214 |
| C6-C10 | 1.542 |
| C10-N11 | 1.447 |
| N11-C12 | 1.364 |
| C12-C13 | 1.505 |
| C12=O14 | 1.220 |
| C10-C15 | 1.523 |
| C15-C3 | 1.532 |
| C1-H16 | 1.062 |
| C3-H17 | 1.095 |
| C4-H18 | 1.093 |
| C4-H19 | 1.090 |
| C5-H20 | 1.091 |
| C5-H21 | 1.093 |
| C6-H22 | 1.095 |
| C8-H23 | 1.091 |
| C8-H24 | 1.085 |
| C8-H25 | 1.089 |
| C10-H26 | 1.092 |
| N11-H27 | 1.006 |
| C13-H28 | 1.088 |
| C13-H29 | 1.086 |
| C13-H30 | 1.089 |
| C15-H31 | 1.095 |
| C15-H32 | 1.090 |

| angle | value (degrees) |
| --- | --- |
| C1-C2-C3 | 178.4 |
| C2-C3-C4 | 111.2 |
| C2-C3-C15 | 110.8 |
| C4-C3-C15 | 110.6 |
| C3-C4-C5 | 110.8 |
| C4-C5-C6 | 111.0 |
| C5-C6-C7 | 114.1 |
| C5-C6-C10 | 109.7 |
| C7-C6-C10 | 110.4 |
| C6-C7-C8 | 118.5 |
| C6-C7-O9 | 119.6 |
| C8-C7-O9 | 121.9 |
| C6-C10-N11 | 112.0 |
| C6-C10-C15 | 110.3 |

## C#C[C@H]1CC[C@@H](C(C)=O)[C@@H](NC(C)=O)C1

| bond | length (Å) |
| --- | --- |
| C1#C2 | 1.206 |
| C2-C3 | 1.462 |
| C3-C4 | 1.534 |
| C4-C5 | 1.524 |
| C5-C6 | 1.534 |
| C6-C7 | 1.521 |
| C7-C8 | 1.508 |
| C7=O9 | 1.215 |
| C6-C10 | 1.533 |
| C10-N11 | 1.448 |
| N11-C12 | 1.360 |
| C12-C13 | 1.509 |
| C12=O14 | 1.221 |
| C10-C15 | 1.524 |
| C15-C3 | 1.534 |
| C1-H16 | 1.061 |
| C3-H17 | 1.095 |
| C4-H18 | 1.090 |
| C4-H19 | 1.094 |
| C5-H20 | 1.090 |
| C5-H21 | 1.093 |
| C6-H22 | 1.096 |
| C8-H23 | 1.089 |
| C8-H24 | 1.086 |
| C8-H25 | 1.091 |
| C10-H26 | 1.092 |
| N11-H27 | 1.006 |
| C13-H28 | 1.089 |
| C13-H29 | 1.088 |
| C13-H30 | 1.086 |
| C15-H31 | 1.090 |
| C15-H32 | 1.091 |

| angle | value (degrees) |
| --- | --- |
| C1-C2-C3 | 178.5 |
| C2-C3-C4 | 111.1 |
| C2-C3-C15 | 110.9 |
| C4-C3-C15 | 110.8 |
| C3-C4-C5 | 110.6 |
| C4-C5-C6 | 111.1 |
| C5-C6-C7 | 111.6 |
| C5-C6-C10 | 109.3 |
| C7-C6-C10 | 113.5 |
| C6-C7-C8 | 116.8 |
| C6-C7-O9 | 122.6 |
| C8-C7-O9 | 120.6 |
| C6-C10-N11 | 112.5 |
| C6-C10-C15 | 112.3 |

## COC[C@H](N)Cc1ccc(C(F)(F)F)cc1

| bond | length (Å) |
| --- | --- |
| C1-O2 | 1.409 |
| O2-C3 | 1.411 |
| C3-C4 | 1.511 |
| C4-N5 | 1.457 |
| C4-C6 | 1.529 |
| C6-C7 | 1.503 |
| C7:C8 | 1.396 |
| C8:C9 | 1.388 |
| C9:C10 | 1.391 |
| C10-C11 | 1.498 |
| C11-F12 | 1.339 |
| C11-F13 | 1.337 |
| C11-F14 | 1.343 |
| C10:C15 | 1.390 |
| C15:C16 | 1.389 |
| C16:C7 | 1.395 |
| C1-H17 | 1.086 |
| C1-H18 | 1.094 |
| C1-H19 | 1.094 |
| C3-H20 | 1.097 |
| C3-H21 | 1.097 |
| C4-H22 | 1.099 |
| N5-H23 | 1.012 |
| N5-H24 | 1.012 |
| C6-H25 | 1.092 |
| C6-H26 | 1.091 |
| C8-H27 | 1.081 |
| C9-H28 | 1.081 |
| C15-H29 | 1.080 |
| C16-H30 | 1.082 |

| angle | value (degrees) |
| --- | --- |
| C1-O2-C3 | 111.7 |
| O2-C3-C4 | 108.2 |
| C3-C4-N5 | 108.3 |
| C3-C4-C6 | 110.0 |
| N5-C4-C6 | 109.8 |
| C4-C6-C7 | 111.8 |
| C6-C7-C8 | 120.9 |
| C6-C7-C16 | 120.4 |
| C8-C7-C16 | 118.6 |
| C7-C8-C9 | 120.8 |
| C8-C9-C10 | 119.7 |
| C9-C10-C11 | 119.1 |
| C9-C10-C15 | 120.2 |
| C11-C10-C15 | 120.6 |

## N[C@H](/N=N/c1cccc(C(F)(F)F)n1)N1CCCS[C@@H]1CCO

| bond | length (Å) |
| --- | --- |
| N1-C2 | 1.441 |
| C2-N3 | 1.484 |
| N3=N4 | 1.241 |
| N4-C5 | 1.433 |
| C5:C6 | 1.393 |
| C6:C7 | 1.384 |
| C7:C8 | 1.392 |
| C8:C9 | 1.386 |
| C9-C10 | 1.511 |
| C10-F11 | 1.332 |
| C10-F12 | 1.339 |
| C10-F13 | 1.333 |
| C9:N14 | 1.332 |
| C2-N15 | 1.439 |
| N15-C16 | 1.464 |
| C16-C17 | 1.527 |
| C17-C18 | 1.521 |
| C18-S19 | 1.813 |
| S19-C20 | 1.850 |
| C20-C21 | 1.529 |
| C21-C22 | 1.524 |
| C22-O23 | 1.415 |
| N14:C5 | 1.324 |
| C20-N15 | 1.444 |
| N1-H24 | 1.010 |
| N1-H25 | 1.011 |
| C2-H26 | 1.096 |
| C6-H27 | 1.079 |
| C7-H28 | 1.080 |
| C8-H29 | 1.078 |
| C16-H30 | 1.086 |
| C16-H31 | 1.092 |
| C17-H32 | 1.090 |
| C17-H33 | 1.093 |
| C18-H34 | 1.092 |
| C18-H35 | 1.089 |
| C20-H36 | 1.092 |
| C21-H37 | 1.090 |
| C21-H38 | 1.093 |
| C22-H39 | 1.088 |
| C22-H40 | 1.097 |
| O23-H41 | 0.965 |

| angle | value (degrees) |
| --- | --- |
| N1-C2-N3 | 105.7 |
| N1-C2-N15 | 109.8 |
| N3-C2-N15 | 111.6 |
| C2-N3-N4 | 111.1 |
| N3-N4-C5 | 112.9 |
| N4-C5-C6 | 116.5 |
| N4-C5-N14 | 119.2 |
| C6-C5-N14 | 124.3 |
| C5-C6-C7 | 118.0 |
| C6-C7-C8 | 118.9 |
| C7-C8-C9 | 117.7 |
| C8-C9-C10 | 121.4 |
| C8-C9-N14 | 124.5 |
| C10-C9-N14 | 114.2 |